# Calculated geometry (isolated molecules, Å, at the energy minimum)

22
C9H10N2O
C 1.31 -0.45 0.02
C 1.16 1.34 2.19
C 0.07 0.12 0.39
C -1.04 -0.12 -0.43
C -0.93 -0.92 -1.56
N 0.32 -2.95 -4.03
H 1.78 1.96 1.54
C 0.30 -1.50 -1.90
H -2.01 0.30 -0.22
C 1.41 -1.24 -1.10
N -0.04 0.89 1.52
H 2.20 -0.27 0.62
H -2.12 0.98 1.78
C 0.37 -2.31 -3.07
H -1.19 2.16 2.69
O -2.05 -1.12 -2.29
H -1.84 -1.68 -3.05
H 0.87 1.93 3.06
H 2.37 -1.67 -1.37
C -1.26 1.64 1.73
H 1.75 0.50 2.54
H -1.43 2.39 0.95
SMILES: CN(C)c1ccc(C#N)c(O)c1

24
C9H12ClNO
H -0.52 2.70 1.46
H -2.94 -2.96 0.49
H -1.89 -2.92 -2.10
H 0.16 3.33 -0.06
C -1.73 -2.96 -1.02
C 2.43 1.90 0.12
H -1.16 1.63 -0.55
O -3.04 -3.03 -0.46
H -1.16 -3.86 -0.80
H 0.63 -2.86 0.35
C 0.45 0.54 0.33
H 3.01 0.98 0.04
C -0.76 0.65 -0.35
C 0.40 2.89 0.91
N 1.17 1.66 0.80
H 2.27 2.29 -0.89
H -2.40 -0.34 -1.30
H 1.00 3.61 1.46
C -0.97 -1.75 -0.56
C 0.23 -1.88 0.13
C -1.46 -0.46 -0.78
Cl 2.35 -1.02 1.52
H 3.01 2.62 0.69
C 0.92 -0.76 0.58
SMILES: CN(C)c1ccc(CO)cc1Cl

26
C12H11NO2
C 0.77 1.35 1.44
H -0.02 0.83 -3.14
H 1.85 -0.74 -2.56
H 0.90 2.64 4.37
N -1.63 -0.31 4.07
C -0.99 -0.53 1.57
C 1.24 2.61 3.35
C 0.17 -0.02 -0.49
H -0.88 -2.13 -2.99
C -1.30 -0.36 2.96
H 2.30 2.38 3.29
H -1.99 -2.58 -0.95
C -0.05 0.24 0.86
H 1.06 3.56 2.85
O 1.60 1.96 0.82
H 0.90 0.60 -1.00
C -0.05 -0.16 -3.56
C -0.52 -1.03 -1.17
C -0.30 -1.30 -2.60
H 1.38 -1.81 -3.96
C -1.45 -1.79 -0.45
C -1.68 -1.54 0.90
H -0.49 -0.23 -4.54
H -2.39 -2.13 1.45
C 1.07 -1.10 -3.22
O 0.48 1.57 2.72
SMILES: COC(=O)c1cc(C2CC2)ccc1C#N

24
C9H9ClO4S
H -0.92 -0.84 -0.35
O -2.18 2.93 -1.49
H 0.06 2.30 -3.01
H -1.36 1.72 -3.92
C 0.45 -3.95 1.06
H -0.25 0.54 -3.17
C 1.02 2.08 1.28
Cl 2.40 0.54 2.95
C -0.70 1.53 -3.08
C 1.23 0.77 1.71
S -1.71 1.58 -1.64
C 0.67 -1.70 1.63
C 0.11 2.33 0.26
H 1.56 2.88 1.75
O -2.62 0.48 -1.70
H -0.08 3.34 -0.06
C 0.53 -0.30 1.14
O 0.41 -2.58 0.65
C -0.36 -0.03 0.10
O 0.93 -2.02 2.76
H 0.20 -4.53 0.18
H -0.27 -4.13 1.86
H 1.45 -4.20 1.42
C -0.57 1.27 -0.33
SMILES: COC(=O)c1cc(S(C)(=O)=O)ccc1Cl

31
C12H15NO3
C 1.06 -0.07 -0.83
O 2.25 -1.27 -2.55
O 2.76 0.86 -2.13
C -2.64 1.51 2.27
O -2.22 -1.10 -2.04
C -1.02 -1.27 -1.93
H -1.17 -1.41 3.45
H -2.58 -0.56 4.09
H -3.27 1.06 1.50
C -0.59 0.35 1.43
H -0.87 1.06 3.39
C 0.72 0.83 1.40
H -2.64 -1.25 2.47
H 1.11 1.37 2.26
C -1.06 -0.32 0.30
H -2.28 2.46 1.90
H 0.67 -2.18 -2.69
H -2.08 -0.66 0.25
H 4.50 -0.05 -2.82
C 2.05 -0.25 -1.93
C -0.26 -0.56 -0.82
C -1.48 0.58 2.62
C -2.00 -0.74 3.19
C 1.52 0.64 0.29
H 3.37 0.49 -4.08
H -0.86 -2.56 -3.46
H 2.52 1.04 0.27
H 4.29 1.70 -3.14
N -0.34 -2.13 -2.71
C 3.80 0.73 -3.11
H -3.26 1.69 3.15
SMILES: COC(=O)c1ccc(C(C)C)cc1C(N)=O

24
C10H9F3O2
H 1.23 0.25 -2.97
C 1.93 -0.99 3.82
H 2.60 -0.35 -0.99
C 1.82 -0.61 1.52
H -0.87 -0.08 1.48
H 1.24 -0.98 4.66
H -0.72 0.97 -3.94
C 0.95 -0.25 0.37
H 2.72 -0.25 3.96
F -3.04 0.36 0.84
H -2.01 1.65 -2.94
C -1.39 0.77 -3.10
C 0.77 0.17 -1.99
F -3.40 -0.18 -1.21
C -1.18 0.32 -0.60
C -2.64 0.59 -0.41
F -2.96 1.86 -0.69
H -2.06 -0.04 -3.38
H 2.37 -1.97 3.69
C -0.41 -0.01 0.51
C -0.60 0.42 -1.88
O 1.13 -0.65 2.68
O 3.00 -0.84 1.44
C 1.54 -0.16 -0.89
SMILES: COC(=O)c1ccc(C)c(C(F)(F)F)c1